## Calculated isomers (gas phase, 298.15 K)

### C11H18O3 (±0.2 kcal/mol)

| isomer | enthalpy above the lowest of these (kcal/mol) |
| --- | --- |
| CC(=O)O[C@@H]1CCC(=O)[C@@H](C(C)C)C1 | 0.0 |
| CC(=O)O[C@@H]1CCC(=O)[C@H](C(C)C)C1 | 0.2 |

### C5H8BrNO2 (±0.19 kcal/mol)

| isomer | enthalpy above the lowest of these (kcal/mol) |
| --- | --- |
| NCCC(=O)/C=C(\O)Br | 0.0 |
| NCCC(=O)/C=C(/O)Br | 11.3 |

### C7H14O2 (±0.4 kcal/mol)

| isomer | enthalpy above the lowest of these (kcal/mol) |
| --- | --- |
| CC(C)[C@@H](C)CC(=O)O | 0.0 |
| CCC[C@@H](C)C(=O)OC | 10.4 |
| CC(C)C1(C)OCCO1 | 25.7 |
| CO[C@@H]1CCCCCO1 | 32.5 |
| CO[C@@H](O)CC1CCC1 | 44.1 |

### C3H7BO3 (±0.17 kcal/mol)

| isomer | enthalpy above the lowest of these (kcal/mol) |
| --- | --- |
| OC/C=C\B(O)O | 0.0 |
| OC/C=C/B(O)O | 1.3 |

### C12H19NO3S (±0.3 kcal/mol)

| isomer | enthalpy above the lowest of these (kcal/mol) |
| --- | --- |
| O=C(O[C@@H]1C[C@@H]2NCOC[C@@H]21)[C@@H]1CCCSC1 | 0.0 |
| O=C(O[C@@H]1C[C@@H]2NCOC[C@H]21)[C@H]1CCCSC1 | 9.5 |
| O=C(O[C@@H]1C[C@@H]2NCOC[C@H]21)[C@@H]1CCCSC1 | 11.9 |

### C2H5NO4S (±0.4 kcal/mol)

| isomer | enthalpy above the lowest of these (kcal/mol) |
| --- | --- |
| NC(=O)CS(=O)(=O)O | 0.0 |
| CS(=O)(=O)NC(=O)O | 2.5 |
| NS(=O)(=O)CC(=O)O | 6.3 |
| C[S@@](=O)N(O)C(=O)O | 54.6 |
| CS(=O)(=O)CON=O | 88.3 |
| CS(=O)(=O)C[N+](=O)[O-] | 91.4 |